**Calculated reaction thermochemistry (gas phase, 298.15 K, ±2 kJ/mol)**

reaction	ΔH (kJ/mol)
C=CCCC(=O)S + hydrogen, [H][H] = CCCCC(=O)S	-127
C=CCCC(=O)S + water, O = CC(O)CCC(=O)S	-54
C=CCCC(=O)S + chlorine, ClCl = C=CCC(Cl)C(=O)S + hydrogen chloride, Cl	-112
C=CCCC(=O)S + hydrogen bromide, Br = O=C(S)CCCCBr	-73
CC(N)(C#N)S(C)(=O)=O + water, O = CC(N)(C(N)=O)S(C)(=O)=O	-105
CC(N)(C#N)S(C)(=O)=O + chlorine, ClCl = CC(N)(C#N)S(=O)(=O)CCl + hydrogen chloride, Cl	-89
CC(N)(C#N)S(C)(=O)=O + methane, C = ethane, CC + CS(=O)(=O)C(N)C#N	32
CC(N)(C#N)S(C)(=O)=O + chlorine, ClCl = CS(=O)(=O)C(N)(C#N)CCl + hydrogen chloride, Cl	-103
C#Cc1cocc1CC + chlorine, ClCl = C#Cc1cocc1CCCl + hydrogen chloride, Cl	-120
C#Cc1cocc1CC + chlorine, ClCl = C#Cc1coc(Cl)c1CC + hydrogen chloride, Cl	-113
C#Cc1cocc1CC + hydrogen, [H][H] = C=Cc1cocc1CC	-168
C#Cc1cocc1CC + methane, C = acetylene, C#C + CCc1cocc1C	37
CSCCP(=O)(O)O + methane, C = CCSC + methylphosphonic acid, CP(=O)(O)O	10
CSCCP(=O)(O)O + chlorine, ClCl = CSCC(Cl)P(=O)(O)O + hydrogen chloride, Cl	-105
CSCCP(=O)(O)O + chlorine, ClCl = O=P(O)(O)CCSCCl + hydrogen chloride, Cl	-106
CSCCP(=O)(O)O + hydrogen peroxide, OO = CS(=O)CCP(=O)(O)O + water, O	-238
O=C(O)C(=O)CCF = O=CCCF + carbon dioxide, O=C=O	-29
O=C(O)C(=O)CCF + methanol, CO = COC(O)(CCF)C(=O)O	-53
O=C(O)C(=O)CCF + hydrogen cyanide, C#N = N#CC(O)(CCF)C(=O)O	-54
O=C(O)C(=O)CCF + methylamine, CN = CNC(=O)C(=O)CCF + water, O	-48
C=CC#CCCCl + hydrogen bromide, Br = CC(Br)C#CCCCl	-61
C=CC#CCCCl + hydrogen chloride, Cl = ClCCC#CCCCl	-53
C=CC#CCCCl + chlorine, ClCl = C=CC#CCC(Cl)Cl + hydrogen chloride, Cl	-110
C=CC#CCCCl + methane, C = C=CC#CCC + chloromethane, CCl	17
OCc1ccc(CO)o1 + chlorine, ClCl = OCc1ccc(C(O)Cl)o1 + hydrogen chloride, Cl	-133
OCc1ccc(CO)o1 = O=Cc1ccc(CO)o1 + hydrogen, [H][H]	64
OCc1ccc(CO)o1 + nitric acid, O[N+](=O)[O-] = O=[N+]([O-])c1cc(CO)oc1CO + water, O	-122
OCc1ccc(CO)o1 + methane, C = methanol, CO + Cc1ccc(CO)o1	14
CS(=O)CCC(F)(F)F + methane, C = CCCS(C)=O + fluoroform, FC(F)F	37
CS(=O)CCC(F)(F)F + methane, C = CC(F)(F)F + CCS(C)=O	2
CS(=O)CCC(F)(F)F + chlorine, ClCl = O=S(CCl)CCC(F)(F)F + hydrogen chloride, Cl	-103
CS(=O)CCC(F)(F)F + chlorine, ClCl = CS(=O)CC(Cl)C(F)(F)F + hydrogen chloride, Cl	-102
FCN1CCN=N1 + chlorine, ClCl = FCN1CC(Cl)N=N1 + hydrogen chloride, Cl	-117
FCN1CCN=N1 + chlorine, ClCl = FC(Cl)N1CCN=N1 + hydrogen chloride, Cl	-120
CC(=O)CN=C=N + methane, C = acetaldehyde, CC=O + CCN=C=N	37
CC(=O)CN=C=N + hydrogen cyanide, C#N = CC(O)(C#N)CN=C=N	-45
CC(=O)CN=C=N + methanol, CO = COC(C)(O)CN=C=N	-45
CC(=O)CN=C=N + chlorine, ClCl = N=C=NCC(=O)CCl + hydrogen chloride, Cl	-101
CN(C)C=[N+](C)[O-] + chlorine, ClCl = CN(C=[N+](C)[O-])CCl + hydrogen chloride, Cl	-140
CN(C)C=[N+](C)[O-] + chlorine, ClCl = CN(C)C=[N+]([O-])CCl + hydrogen chloride, Cl	-108